## Reaction enthalpies from bond strengths (calculated, isolated molecules, 298.15 K, bond dissociation enthalpies in kJ/mol, ±2 kJ/mol)

CCc1ccc(S)s1 + hydrogen, [H][H] → methane, C + Cc1ccc(S)s1; broken C-C in CCc1ccc(S)s1 311.9, H-H in hydrogen, [H][H] 435.4; formed C-H in methane, C 438.0, C-H in Cc1ccc(S)s1 362.2; ΔH 747.3 - 800.2 = -52.9 kJ/mol

COC(=O)COCC#N + ammonia, N → N#CCOCC(N)=O + methanol, CO; broken C-O in COC(=O)COCC#N 420.3, N-H in ammonia, N 448.6; formed C-N in N#CCOCC(N)=O 419.2, O-H in methanol, CO 438.1; ΔH 868.9 - 857.3 = 11.6 kJ/mol